Geometry of C=C/C=C(/Cl)C(=O)CCO, C7H9ClO2, computed (gas phase, Å, at the energy minimum)

19
C=C/C=C(/Cl)C(=O)CCO C7H9ClO2
H 1.575 0.920 2.428
O -0.919 0.281 -0.600
H -0.208 -2.380 -3.217
Cl 2.392 -1.117 0.869
C -0.258 1.826 1.756
H 1.472 -1.311 -1.765
C 0.461 -1.487 -1.391
H 0.504 -2.424 -0.831
O -1.823 -1.958 -2.091
H -1.063 3.448 2.846
H 0.517 2.743 3.498
H -0.559 -0.655 -3.089
H -1.042 1.807 1.017
C -0.531 -1.596 -2.535
C 0.093 -0.377 -0.437
C 0.817 0.861 1.655
H -2.150 -1.207 -1.589
C -0.269 2.722 2.755
C 0.990 -0.097 0.721

Rotational constants (GHz): 1.474, 0.707, 0.492